Enthalpies of homolysis, computed (gas phase, 298.15 K, machine-learned potential, ±2 kJ/mol)

NCC(CC1CCC1)C(N)=O:

bond: radicals formed | enthalpy of homolysis (kJ/mol)
- N-H: [NH]C(=O)C(CN)CC1CCC1 + [H] | 471
- N-H: [NH]CC(CC1CCC1)C(N)=O + [H] | 421
- C-N: NCC([C]=O)CC1CCC1 + [NH2] | 421
- C-H: NCC(CC1[CH]CC1)C(N)=O + [H] | 419
- C-H: NCC(CC1C[CH]C1)C(N)=O + [H] | 418
- C-H: NCC([CH]C1CCC1)C(N)=O + [H] | 410
- C-H: NCC(C[C]1CCC1)C(N)=O + [H] | 409
- C-H: N[CH]C(CC1CCC1)C(N)=O + [H] | 388
- C-H: NC[C](CC1CCC1)C(N)=O + [H] | 384
- C-C: [CH2]C(CN)C(N)=O + [CH]1CCC1 | 378
- C-C: NC[CH]CC1CCC1 + N[C]=O | 371
- C-N: [NH2] + [CH2]C(CC1CCC1)C(N)=O | 367
- C-C: NC[CH]C(N)=O + [CH2]C1CCC1 | 350
- C-C: [CH2]N + NC(=O)[CH]CC1CCC1 | 324

NCC(CC1CCC1)C1CO1:

- C-H: NCC(CC1CCC1)C1[CH]O1 + [H] | 434
- C-H: NCC(CC1CCC1)[C]1CO1 + [H] | 429
- C-H: NCC(CC1[CH]CC1)C1CO1 + [H] | 421
- C-H: NCC(CC1C[CH]C1)C1CO1 + [H] | 421
- N-H: [NH]CC(CC1CCC1)C1CO1 + [H] | 419
- C-H: NCC([CH]C1CCC1)C1CO1 + [H] | 414
- C-H: NCC(C[C]1CCC1)C1CO1 + [H] | 412
- C-C: NC[CH]CC1CCC1 + [CH]1CO1 | 402
- C-H: NC[C](CC1CCC1)C1CO1 + [H] | 401
- C-H: N[CH]C(CC1CCC1)C1CO1 + [H] | 384
- C-C: [CH2]C(CN)C1CO1 + [CH]1CCC1 | 379
- C-N: [NH2] + [CH2]C(CC1CCC1)C1CO1 | 359
- C-C: NC[CH]C1CO1 + [CH2]C1CCC1 | 357
- C-C: [CH2]N + [CH](CC1CCC1)C1CO1 | 332

NCC(CC1CCC1)c1ccccc1:

- C-H: NCC(CC1CCC1)c1[c]cccc1 + [H] | 471
- C-H: NCC(CC1CCC1)c1cc[c]cc1 + [H] | 471
- C-H: NCC(CC1CCC1)c1c[c]ccc1 + [H] | 469
- C-C: NC[CH]CC1CCC1 + [c]1ccccc1 | 431
- C-H: NCC(CC1C[CH]C1)c1ccccc1 + [H] | 419
- N-H: [NH]CC(CC1CCC1)c1ccccc1 + [H] | 419
- C-H: NCC(CC1[CH]CC1)c1ccccc1 + [H] | 419
- C-H: NCC(C[C]1CCC1)c1ccccc1 + [H] | 411
- C-H: NCC([CH]C1CCC1)c1ccccc1 + [H] | 410
- C-H: N[CH]C(CC1CCC1)c1ccccc1 + [H] | 388
- C-C: [CH2]C(CN)c1ccccc1 + [CH]1CCC1 | 379
- C-H: NC[C](CC1CCC1)c1ccccc1 + [H] | 375
- C-N: [NH2] + [CH2]C(CC1CCC1)c1ccccc1 | 360
- C-C: NC[CH]c1ccccc1 + [CH2]C1CCC1 | 325
- C-C: [CH2]N + [CH](CC1CCC1)c1ccccc1 | 296